Conformers, computed (isolated molecules, atoms numbered as in the SMILES, hydrogens last, from a machine-learned potential, ±0.4 kJ/mol):

COC(=O)[C@H]1CCC[C@H](C(N)=O)O1:

conformer: shape, energy above the lowest (kJ/mol)
- 1: C1-O2-C3-O4 -1°; O2-C3-C5-C6 55°; C8-C9-C10-N11 -126°; C9-C10-N11-H25 -4°; C3 on C5 axial; C10 on C9 equatorial, 0.0
- 2: C1-O2-C3-O4 0°; O2-C3-C5-C6 56°; C8-C9-C10-N11 -155°; C9-C10-N11-H25 -173°; C3 on C5 equatorial; C10 on C9 axial, 7.2
- 3: C1-O2-C3-O4 0°; O2-C3-C5-C6 -3°; C8-C9-C10-N11 -153°; C9-C10-N11-H25 -178°; C3 on C5 equatorial; C10 on C9 axial, 8.2
- 4: C1-O2-C3-O4 1°; O2-C3-C5-C6 64°; C8-C9-C10-N11 -141°; C9-C10-N11-H25 -176°, 16.2
- 5: C1-O2-C3-O4 0°; O2-C3-C5-C6 -114°; C8-C9-C10-N11 -128°; C9-C10-N11-H25 0°, 18.8

CC(C)[C@H]1CCN[C@H]2CSC[C@H]3O[C@]321:

- 1: C1-C2-C4-C5 -54°, 0.0
- 2: C1-C2-C4-C5 71°, 6.2
- 3: C1-C2-C4-C5 153°, 6.9
- 4: C1-C2-C4-C5 160°, 8.4
- 5: C1-C2-C4-C5 -71°, 15.2

CC(C)[C@H]1CCN[C@H]2CSC[C@H]3O[C@@]321:

- 1: C1-C2-C4-C5 -51°, 0.0
- 2: C1-C2-C4-C5 35°, 4.1
- 3: C1-C2-C4-C5 -180°, 5.9
- 4: C1-C2-C4-C5 2°, 6.1
- 5: C1-C2-C4-C5 -51°, 11.8

CC(C)[C@H]1CCN[C@H]2CSC[C@@H]3O[C@]231:

- 1: C1-C2-C4-C5 84°, 0.0
- 2: C1-C2-C4-C5 171°, 5.5
- 3: C1-C2-C4-C5 -50°, 13.4
- 4: C1-C2-C4-C5 171°, 17.0
- 5: C1-C2-C4-C5 61°, 20.5

CC(C)[C@H]1CCN[C@@H]2CSC[C@H]3O[C@]231:

- 1: C1-C2-C4-C5 -65°, 0.0
- 2: C1-C2-C4-C5 30°, 3.9
- 3: C1-C2-C4-C5 155°, 7.8

NC(=O)c1cccc(/C=C/[N+](=O)[O-])c1:

- 1: H15-N1-C2-O3 9°; N1-C2-C4-C5 -18°; C7-C8-C9-C10 -179°; C9-C10-N11-O12 -180°, 0.0
- 2: H15-N1-C2-O3 -160°; N1-C2-C4-C5 18°; C7-C8-C9-C10 3°; C9-C10-N11-O12 180°, 0.8
- 3: H15-N1-C2-O3 -160°; N1-C2-C4-C5 -162°; C7-C8-C9-C10 2°; C9-C10-N11-O12 0°, 0.8
- 4: H15-N1-C2-O3 -158°; N1-C2-C4-C5 -159°; C7-C8-C9-C10 -174°; C9-C10-N11-O12 1°, 1.1